## Isomers, computed (isolated molecules, 298.15 K, ±0.01 eV)

### C12H14O4

isomer,enthalpy above the lowest of these (eV)
COc1ccc([C@@H](O)/C=C\CC(=O)O)cc1,0.000
COc1ccc([C@@H](O)/C=C/CC(=O)O)cc1,0.011

### C12H12FN

isomer,enthalpy above the lowest of these (eV)
N/C=C/C=C/C=C\c1ccc(F)cc1,0.066
N/C=C/C=C\C=C/c1ccc(F)cc1,0.136
N/C=C/C=C\C=C\c1ccc(F)cc1,0.037
N/C=C/C=C/C=C/c1ccc(F)cc1,0.000

### C7H14BO3P

isomer,enthalpy above the lowest of these (eV)
C=C[C@@H](O/C=C\B(O)O)P(C)C,0.000
C=C[C@@H](O/C=C/B(O)O)P(C)C,0.041

### C5H10O3S2

isomer,enthalpy above the lowest of these (eV)
CSC/C(O)=C/S(C)(=O)=O,0.000
CSC/C(O)=C\S(C)(=O)=O,0.194

### C11H16O2

isomer,enthalpy above the lowest of these (eV)
C=C[C@@H](CCO)OC/C=C\C#CC,0.064
C=C[C@@H](CCO)OC/C=C/C#CC,0.000

### C7H10N2O5

isomer,enthalpy above the lowest of these (eV)
CC(=O)NCC(=O)O/N=C\CC(=O)O,0.000
CC(=O)NCC(=O)O/N=C/CC(=O)O,0.018

### C6H14NO4P

isomer,enthalpy above the lowest of these (eV)
NC[C@@H]1CCC[C@H]1OP(=O)(O)O,0.031
NC[C@@H]1CCC[C@@H]1OP(=O)(O)O,0.000

### C10H15F3O

isomer,enthalpy above the lowest of these (eV)
CO[C@@H]1C[C@@H]2CCC[C@H]2[C@@H]1C(F)(F)F,0.439
CO[C@@H]1C[C@H]2CCC[C@@H]2[C@H]1C(F)(F)F,0.307
CO[C@@H]1C[C@@H]2CCC[C@@H]2[C@@H]1C(F)(F)F,0.133
CO[C@@H]1C[C@@H]2CCC[C@@H]2[C@H]1C(F)(F)F,0.000